Conformers (computed, isolated molecules, atoms numbered as in the SMILES, hydrogens last, ±0.1 kcal/mol)

CS[C@@H]1C[C@H](C(F)(F)F)C(=O)O1:

conformer	shape	ΔE (kcal/mol)
1	C1-S2-C3-C4 -174°; C4-C5-C6-F7 -63°	0.00
2	C1-S2-C3-C4 60°; C4-C5-C6-F7 56°	0.61
3	C1-S2-C3-C4 -179°; C4-C5-C6-F7 -62°	0.89
4	C1-S2-C3-C4 -71°; C4-C5-C6-F7 -64°	3.45
5	C1-S2-C3-C4 -75°; C4-C5-C6-F7 -61°	4.17

N[C@@H](c1ccncn1)[N+](=O)[O-]:

conformer	shape	ΔE (kcal/mol)
1	H12-N1-C2-C3 -170°; N1-C2-C3-C4 -148°; N1-C2-N9-O10 -9°	0.00
2	H12-N1-C2-C3 172°; N1-C2-C3-C4 36°; N1-C2-N9-O10 144°	2.95
3	H12-N1-C2-C3 -4°; N1-C2-C3-C4 -176°; N1-C2-N9-O10 151°; hydrogen bond N1-H···N8 2.15 Å	3.11
4	H12-N1-C2-C3 62°; N1-C2-C3-C4 37°; N1-C2-N9-O10 49°	4.91